Enthalpies of isomers, computed (gas phase, 298.15 K, from a machine-learned potential, ±0.018 eV)

C4H6O4S:

isomer	relative enthalpy (eV)
O=C(O)CSCC(=O)O	0.000
CS(=O)(=O)CC(=O)C=O	1.984
CS(=O)(=O)C(=C=O)CO	2.368
CS(=O)(=O)[C@H]1O[C@@H]1C=O	3.122
O=C(O)C1(S)COOC1	3.492

C13H13N3OS:

isomer	relative enthalpy (eV)
C[C@H](C[C@@H](C#N)n1cccc1)c1sncc1C=O	0.000
C[C@H](C[C@H](C#N)n1cccc1)c1sncc1C=O	0.023

C5H9N3O:

isomer	relative enthalpy (eV)
CC(=O)NCNCC#N	0.000
N#CCCN(C=O)CN	0.137
N#CCN(C=O)CCN	0.409
CC(=O)NC1=NNCC1	0.476
N#CCOC(=N)CCN	0.776
C#CCNC(=O)NCN	1.252
CC(=O)C[C@H](C)N=[N+]=[N-]	1.629
CC(=O)CCCN=[N+]=[N-]	1.721
N#C[C@H]1CN(N)CCO1	1.867
N#CN1CCN(O)CC1	2.279
N#CCC[C@H](CN)N=O	2.537
CN(C)C[C@H](C#N)N=O	3.282